Deprotonation enthalpies (computed, isolated molecules, 298.15 K, ±0.5 kcal/mol):

CSC1CCCC1C=O:

{"ion_formed": "CSC1CCC[C-]1C=O", "atom": "C", "deprotonation_enthalpy_kcal_per_mol": 355.6}

CSC1CCCC1CN:

{"ion_formed": "CSC1CCCC1C[NH-]", "atom": "N", "deprotonation_enthalpy_kcal_per_mol": 390.9}

CSC1CCCC1CO:

{"ion_formed": "CSC1CCCC1C[O-]", "atom": "O", "deprotonation_enthalpy_kcal_per_mol": 367.3}